**Computed geometry (isolated molecules, Å, at the energy minimum)**

COC(=O)C/C(=N/CC(C)(C)C)OC, C10H19NO3

Rotational constants (GHz): 0.742, 0.485, 0.338

33
COC(=O)C/C(=N/CC(C)(C)C)OC C10H19NO3
H -0.834 -0.566 3.175
N -0.427 0.083 0.153
O 0.469 2.251 2.438
O -2.355 -0.899 0.892
H 2.477 -0.661 -2.361
C 0.390 -0.123 -2.156
C 0.386 1.053 2.496
H -0.919 -0.166 -3.887
H 1.475 1.582 -2.928
H 0.900 1.782 -1.264
H -0.233 1.902 -2.614
H -4.045 -1.740 1.576
H -1.696 0.948 2.857
H 3.443 0.086 2.488
C -0.911 0.285 2.499
H 1.484 -1.917 -1.615
H -2.715 -1.783 2.745
H -1.663 0.108 -1.536
H -0.208 -1.733 -3.483
C 2.703 0.876 2.434
H 2.748 1.382 1.472
H 2.853 1.602 3.228
C -0.756 -0.393 -1.181
C -1.215 -0.186 1.100
C -3.215 -1.178 1.990
C -0.015 -0.660 -3.525
C 0.650 1.377 -2.244
H 1.935 -0.485 -0.684
O 1.435 0.227 2.580
C 1.649 -0.839 -1.674
H -0.976 -1.466 -1.159
H 0.778 -0.488 -4.255
H -3.594 -0.263 2.443

COC(=O)C/C(=N\CC(C)(C)C)OC, C10H19NO3

Rotational constants (GHz): 0.795, 0.455, 0.332

33
COC(=O)C/C(=N\CC(C)(C)C)OC C10H19NO3
O 1.906 0.988 1.064
C -1.625 -1.436 -2.377
C 0.479 -3.171 1.597
C -1.391 1.036 -2.634
H 1.012 -1.251 -1.684
O 1.089 2.378 2.628
H -1.297 -2.316 -1.825
C 1.087 1.248 1.905
H 2.117 3.584 1.285
N -0.569 -1.108 0.361
H 0.799 -0.478 -3.261
H -2.699 -1.315 -2.221
H 0.935 -3.846 2.313
H 0.005 0.159 3.365
H 2.031 4.121 2.986
C -0.082 0.377 2.303
O 0.398 -1.912 2.261
H -0.618 0.961 -0.128
H -1.455 -1.608 -3.441
H 1.090 -3.087 0.701
H -0.512 -3.518 1.313
C -1.084 0.010 -0.408
H -0.846 1.930 -2.327
H 3.121 2.789 2.508
H -2.450 1.193 -2.423
H -1.276 0.926 -3.713
C 0.625 -0.368 -2.190
C -0.125 -0.908 1.526
H -0.996 0.952 2.159
C -0.865 -0.199 -1.909
H -2.161 0.100 -0.223
C 2.165 3.273 2.325
H 1.191 0.495 -1.835

CC(C)(C)/C=C(/CC#N)C1CC1, C11H17N

Rotational constants (GHz): 1.307, 0.607, 0.494

29
CC(C)(C)/C=C(/CC#N)C1CC1 C11H17N
C -1.482 -0.542 -0.700
C -2.863 -1.124 -0.389
C 2.828 0.999 0.126
H -2.776 -2.126 0.032
H 1.589 2.596 1.039
C -0.790 -1.471 -1.703
H -2.287 0.773 -2.213
H 0.197 -1.111 -1.986
H -1.392 -1.554 -2.610
N 2.854 -1.890 2.546
H 1.857 2.803 -0.748
H 3.249 0.710 1.076
H -3.463 -1.188 -1.297
H 1.453 0.916 2.601
H 3.502 0.888 -0.709
C 1.021 -0.033 2.279
H -0.740 1.326 -1.572
C 1.370 0.718 -0.139
C -1.682 0.850 -1.309
H -2.201 1.502 -0.606
H 1.141 0.493 -1.167
C -0.707 -0.478 0.604
C 1.852 2.133 0.099
C 0.499 0.049 0.858
H -1.212 -0.939 1.449
H -0.671 -2.469 -1.281
C 2.048 -1.069 2.433
H -3.396 -0.498 0.328
H 0.205 -0.264 2.961

C[Si](C)(C)CC(N)=S, C5H13NSSi

Rotational constants (GHz): 2.083, 0.900, 0.794

21
C[Si](C)(C)CC(N)=S C5H13NSSi
Si 0.570 -0.255 -0.335
H -2.725 1.330 0.030
C 0.810 -1.100 -1.984
H 0.487 2.097 0.422
H -1.863 -0.636 -0.613
H 2.832 -0.612 0.563
H 1.814 -0.918 -2.370
H 1.773 -1.957 0.993
H -1.164 -1.727 0.593
N -2.433 1.212 0.982
H -0.002 1.978 -1.272
S -1.181 -0.015 2.927
C -1.648 0.187 1.355
C 1.824 -0.872 0.890
C 0.696 1.596 -0.525
C -1.188 -0.695 0.245
H 0.096 -0.741 -2.727
H 0.683 -2.180 -1.892
H 1.653 -0.437 1.874
H 1.702 1.880 -0.836
H -2.736 1.867 1.680

C[C@]12CCSC[C@]13[C@H](C(=O)[C@@H]1CCCCN1)CCN[C@H]3C2, C17H28N2OS

Rotational constants (GHz): 0.423, 0.238, 0.201

49
C[C@]12CCSC[C@]13[C@H](C(=O)[C@@H]1CCCCN1)CCN[C@H]3C2 C17H28N2OS
C -2.278 1.915 -1.414
N -1.067 3.548 0.355
H -0.537 -3.792 2.871
C -1.956 -0.572 -0.921
H 0.524 -4.752 0.641
H -1.904 1.651 0.656
C 2.118 -3.283 0.764
C 0.174 -0.029 1.400
C 0.555 -0.143 -3.019
N 0.656 -2.102 2.679
H 0.071 4.161 2.009
H -2.143 2.625 -2.227
H 1.605 0.713 0.030
H -2.275 -0.394 0.103
H -0.101 2.830 -2.383
H 2.534 -3.777 -0.113
C 1.015 -4.142 1.401
H 1.393 2.077 2.216
C -0.288 1.467 -0.699
H 2.053 -0.683 2.065
H -1.873 4.099 0.627
H -3.340 1.718 -1.277
C 0.541 2.285 -1.697
H 2.290 -1.328 -0.164
H -1.248 -1.403 -0.911
H 0.708 -0.949 -2.300
S 1.683 1.234 -2.639
C -0.287 3.231 1.568
H 1.668 2.935 0.722
C -0.892 0.324 -2.995
H -0.996 1.187 -3.655
H -0.791 -2.943 1.355
H -0.913 2.721 2.311
C 0.929 2.346 1.264
H -1.532 -0.464 -3.399
C 1.560 -1.916 0.391
H 0.695 -2.049 -0.264
H -0.004 -1.600 3.261
H 1.453 -4.821 2.131
C -0.024 -3.249 2.079
C -1.474 2.253 -0.152
O -0.870 0.050 2.019
C -1.347 0.662 -1.572
H 1.165 3.026 -1.207
H 2.934 -3.144 1.473
C 0.652 1.044 0.445
C 1.150 -1.172 1.674
H 0.839 -0.511 -4.003
H -2.824 -0.888 -1.501